# Conformers (computed, gas phase, atoms numbered as in the SMILES, hydrogens last, ±0.1 kcal/mol)

## CO[C@H]1COC[C@H]2C[C@H](S(C)(=O)=O)CC[C@H]21

conformer	shape	relative energy (kcal/mol)
1	C1-O2-C3-C4 167°; C8-C9-S10-C11 175°; O2 on C3 equatorial; C8 on C7 equatorial; C15 on C16 axial; C6 on C7 axial; S10 on C9 equatorial; C3 on C16 equatorial	0.00
2	C1-O2-C3-C4 -29°; C8-C9-S10-C11 176°; O2 on C3 equatorial; C8 on C7 equatorial; C15 on C16 axial; C6 on C7 axial; S10 on C9 equatorial; C3 on C16 equatorial	5.04
3	C1-O2-C3-C4 -29°; C8-C9-S10-C11 62°; O2 on C3 equatorial; C8 on C7 equatorial; C15 on C16 axial; C6 on C7 axial; S10 on C9 equatorial; C3 on C16 equatorial	5.06
4	C1-O2-C3-C4 70°; C8-C9-S10-C11 177°	5.70
5	C1-O2-C3-C4 165°; C8-C9-S10-C11 -66°	5.73

## CO[C@H]1COC[C@H]2C[C@H](S(C)(=O)=O)CC[C@@H]21

conformer	shape	relative energy (kcal/mol)
1	C1-O2-C3-C4 80°; C8-C9-S10-C11 58°	0.00
2	C1-O2-C3-C4 76°; C8-C9-S10-C11 -72°	0.63
3	C1-O2-C3-C4 79°; C8-C9-S10-C11 171°	0.98
4	C1-O2-C3-C4 79°; C8-C9-S10-C11 67°	1.13
5	C1-O2-C3-C4 -57°; C8-C9-S10-C11 68°	2.46

## CO[C@H]1COC[C@H]2C[C@@H](S(C)(=O)=O)CC[C@H]21

conformer	shape	relative energy (kcal/mol)
1	C1-O2-C3-C4 80°; C8-C9-S10-C11 -62°	0.00
2	C1-O2-C3-C4 79°; C8-C9-S10-C11 -175°	0.02
3	C1-O2-C3-C4 168°; C8-C9-S10-C11 -68°	0.49
4	C1-O2-C3-C4 69°; C8-C9-S10-C11 69°	0.65
5	C1-O2-C3-C4 83°; C8-C9-S10-C11 -56°	1.51

## C1CC(C[C@H]2C[C@H]3CCNC[C@H]3N2)CCN1

conformer	shape	relative energy (kcal/mol)
1	C2-C3-C4-C5 -60°; C3-C4-C5-C6 -176°	0.00
2	C2-C3-C4-C5 -176°; C3-C4-C5-C6 61°	0.39
3	C2-C3-C4-C5 -62°; C3-C4-C5-C6 -173°	0.69
4	C2-C3-C4-C5 61°; C3-C4-C5-C6 59°	1.07
5	C2-C3-C4-C5 65°; C3-C4-C5-C6 163°	1.60

## C1CC(C[C@H]2C[C@H]3CCNC[C@@H]3N2)CCN1

conformer	shape	relative energy (kcal/mol)
1	C2-C3-C4-C5 -63°; C3-C4-C5-C6 179°	0.00
2	C2-C3-C4-C5 -177°; C3-C4-C5-C6 63°	0.88
3	C2-C3-C4-C5 -161°; C3-C4-C5-C6 168°	1.41
4	C2-C3-C4-C5 -73°; C3-C4-C5-C6 74°	2.23
5	C2-C3-C4-C5 -176°; C3-C4-C5-C6 59°	2.33

## C1CC(C[C@H]2C[C@@H]3CCNC[C@H]3N2)CCN1

conformer	shape	relative energy (kcal/mol)
1	C2-C3-C4-C5 -63°; C3-C4-C5-C6 -175°; C4 on C3 equatorial; C6 on C7 equatorial; N13 on C12 equatorial	0.00
2	C2-C3-C4-C5 -177°; C3-C4-C5-C6 66°; C4 on C3 equatorial; C6 on C7 equatorial; N13 on C12 equatorial	0.81
3	C2-C3-C4-C5 176°; C3-C4-C5-C6 -174°; C4 on C3 axial; C6 on C7 equatorial; N13 on C12 equatorial	1.95
4	C2-C3-C4-C5 -170°; C3-C4-C5-C6 -75°; C4 on C3 equatorial; C6 on C7 equatorial; N13 on C12 equatorial	2.53
5	C2-C3-C4-C5 62°; C3-C4-C5-C6 65°; C4 on C3 axial; C6 on C7 equatorial; N13 on C12 equatorial	2.80